# Bond strengths, computed (gas phase, 298.15 K, from a machine-learned potential, ±2 kJ/mol)

## CS(=O)(=O)c1cccc(S(=O)(=O)NCC(N)=O)c1

bond	radicals formed	bond dissociation enthalpy (kJ/mol)
C-S	methyl radical, [CH3] + NC(=O)CNS(=O)(=O)c1cccc([S](=O)=O)c1	307.9
N-S	CS(=O)(=O)c1cccc([S](=O)=O)c1 + [NH]CC(N)=O	323.0
C-S	C[S](=O)=O + NC(=O)CNS(=O)(=O)c1c[c]ccc1	358.1
C-C	[CH2]NS(=O)(=O)c1cccc(S(C)(=O)=O)c1 + N[C]=O	362.7
C-S	CS(=O)(=O)c1c[c]ccc1 + NC(=O)CN[S](=O)=O	369.1
C-H	CS(=O)(=O)c1cccc(S(=O)(=O)N[CH]C(N)=O)c1 + hydrogen atom, [H]	374.2
C-N	CS(=O)(=O)c1cccc(S([NH])(=O)=O)c1 + [CH2]C(N)=O	381.0
C-N	CS(=O)(=O)c1cccc(S(=O)(=O)NC[C]=O)c1 + amino radical, [NH2]	435.4
C-H	[CH2]S(=O)(=O)c1cccc(S(=O)(=O)NCC(N)=O)c1 + hydrogen atom, [H]	437.8
N-H	CS(=O)(=O)c1cccc(S(=O)(=O)[N]CC(N)=O)c1 + hydrogen atom, [H]	445.6
N-H	CS(=O)(=O)c1cccc(S(=O)(=O)NCC([NH])=O)c1 + hydrogen atom, [H]	473.1
C-H	CS(=O)(=O)c1c[c]cc(S(=O)(=O)NCC(N)=O)c1 + hydrogen atom, [H]	476.3
C-H	CS(=O)(=O)c1[c]c(S(=O)(=O)NCC(N)=O)ccc1 + hydrogen atom, [H]	479.2
C-H	CS(=O)(=O)c1[c]ccc(S(=O)(=O)NCC(N)=O)c1 + hydrogen atom, [H]	481.6
C-H	CS(=O)(=O)c1cc[c]c(S(=O)(=O)NCC(N)=O)c1 + hydrogen atom, [H]	482.9

## CC(=O)NCNC(=O)OCCl

bond	radicals formed	bond dissociation enthalpy (kJ/mol)
C-Cl	[CH2]OC(=O)NCNC(C)=O + chlorine atom, [Cl]	347.7
C-O	CC(=O)NCNC([O])=O + [CH2]Cl	366.9
C-C	methyl radical, [CH3] + O=[C]NCNC(=O)OCCl	376.7
C-H	CC(=O)N[CH]NC(=O)OCCl + hydrogen atom, [H]	392.3
C-N	[CH2]NC(C)=O + [NH]C(=O)OCCl	399.7
C-N	CC([NH])=O + [CH2]NC(=O)OCCl	399.7
C-O	CC(=O)NCN[C]=O + [O]CCl	407.6
C-H	[CH2]C(=O)NCNC(=O)OCCl + hydrogen atom, [H]	411.6
C-H	CC(=O)NCNC(=O)O[CH]Cl + hydrogen atom, [H]	414.4
C-N	acetyl radical, C[C]=O + [NH]CNC(=O)OCCl	418.2
C-N	CC(=O)NC[NH] + O=[C]OCCl	442.9
N-H	CC(=O)[N]CNC(=O)OCCl + hydrogen atom, [H]	461.8
N-H	CC(=O)NC[N]C(=O)OCCl + hydrogen atom, [H]	468.0

## O=C(O)CCc1cccc(CCO)c1

bond	radicals formed	bond dissociation enthalpy (kJ/mol)
C-C	[CH2]C(=O)O + [CH2]c1cccc(CCO)c1	310.3
C-C	[CH2]c1cccc(CCC(=O)O)c1 + [CH2]O	316.9
C-H	O=C(O)C[CH]c1cccc(CCO)c1 + hydrogen atom, [H]	368.9
C-H	O=C(O)CCc1cccc([CH]CO)c1 + hydrogen atom, [H]	377.6
C-C	O=[C]O + [CH2]Cc1cccc(CCO)c1	391.7
C-H	O=C(O)[CH]Cc1cccc(CCO)c1 + hydrogen atom, [H]	394.0
C-H	O=C(O)CCc1cccc(C[CH]O)c1 + hydrogen atom, [H]	398.3
C-O	[CH2]Cc1cccc(CCC(=O)O)c1 + hydroxyl radical, [OH]	400.6
C-C	[CH2]CC(=O)O + OCCc1c[c]ccc1	430.9
C-C	O=C(O)CCc1c[c]ccc1 + [CH2]CO	435.4
O-H	[O]CCc1cccc(CCC(=O)O)c1 + hydrogen atom, [H]	443.6
C-O	O=[C]CCc1cccc(CCO)c1 + hydroxyl radical, [OH]	457.8
O-H	[O]C(=O)CCc1cccc(CCO)c1 + hydrogen atom, [H]	459.6
C-H	O=C(O)CCc1c[c]cc(CCO)c1 + hydrogen atom, [H]	460.5
C-H	O=C(O)CCc1cc[c]c(CCO)c1 + hydrogen atom, [H]	467.4
C-H	O=C(O)CCc1[c]c(CCO)ccc1 + hydrogen atom, [H]	469.4
C-H	O=C(O)CCc1[c]ccc(CCO)c1 + hydrogen atom, [H]	475.5

## CC(C)(C)c1ccc(C(F)(F)F)[nH]1

bond	radicals formed	bond dissociation enthalpy (kJ/mol)
C-C	methyl radical, [CH3] + C[C](C)c1ccc(C(F)(F)F)[nH]1	310.5
N-H	CC(C)(C)C1=CC=C(C(F)(F)F)[N]1 + hydrogen atom, [H]	390.3
C-H	[CH2]C(C)(C)c1ccc(C(F)(F)F)[nH]1 + hydrogen atom, [H]	426.9
C-C	tert-butyl radical, C[C](C)C + FC(F)(F)c1cc[c][nH]1	451.8
C-C	CC(C)(C)c1cc[c][nH]1 + F[C](F)F	491.7
C-F	CC(C)(C)c1ccc([C](F)F)[nH]1 + fluorine atom, [F]	497.6
C-H	CC(C)(C)c1[c]cc(C(F)(F)F)[nH]1 + hydrogen atom, [H]	498.2
C-H	CC(C)(C)c1c[c]c(C(F)(F)F)[nH]1 + hydrogen atom, [H]	502.6

## Nc1ccc(C#[N+][O-])cc1

bond	radicals formed	bond dissociation enthalpy (kJ/mol)
N-H	[NH]c1ccc(C#[N+][O-])cc1 + hydrogen atom, [H]	381.7
C-N	amino radical, [NH2] + [O-][N+]#Cc1cc[c]cc1	442.9
C-C	Nc1cc[c]cc1 + [C]#[N+][O-]	473.1
C-H	Nc1[c]cc(C#[N+][O-])cc1 + hydrogen atom, [H]	475.5
C-H	Nc1c[c]c(C#[N+][O-])cc1 + hydrogen atom, [H]	477.4

## CCc1cc(C)cc(OC(C)=O)c1

bond	radicals formed	bond dissociation enthalpy (kJ/mol)
C-O	CCc1cc(C)cc([O])c1 + acetyl radical, C[C]=O	315.9
C-C	methyl radical, [CH3] + [CH2]c1cc(C)cc(OC(C)=O)c1	324.5
C-H	C[CH]c1cc(C)cc(OC(C)=O)c1 + hydrogen atom, [H]	365.4
C-H	[CH2]c1cc(CC)cc(OC(C)=O)c1 + hydrogen atom, [H]	374.7
C-C	CCc1cc(C)cc(O[C]=O)c1 + methyl radical, [CH3]	391.2
C-H	[CH2]C(=O)Oc1cc(C)cc(CC)c1 + hydrogen atom, [H]	412.8
C-O	CCc1c[c]cc(C)c1 + CC([O])=O	418.3
C-H	[CH2]Cc1cc(C)cc(OC(C)=O)c1 + hydrogen atom, [H]	425.7
C-C	ethyl radical, [CH2]C + CC(=O)Oc1c[c]cc(C)c1	428.9
C-C	CCc1c[c]cc(OC(C)=O)c1 + methyl radical, [CH3]	432.5
C-H	CCc1[c]c(C)cc(OC(C)=O)c1 + hydrogen atom, [H]	473.2
C-H	CCc1[c]c(OC(C)=O)cc(C)c1 + hydrogen atom, [H]	475.8
C-H	CCc1cc(C)[c]c(OC(C)=O)c1 + hydrogen atom, [H]	476.4

## silylbenzene, [SiH3]c1ccccc1

bond	radicals formed	bond dissociation enthalpy (kJ/mol)
Si-H	[SiH2]c1ccccc1 + hydrogen atom, [H]	377.1
C-Si	[SiH3] + phenyl radical, [c]1ccccc1	408.5
C-H	[SiH3]c1[c]cccc1 + hydrogen atom, [H]	465.8
C-H	[SiH3]c1c[c]ccc1 + hydrogen atom, [H]	470.2
C-H	[SiH3]c1cc[c]cc1 + hydrogen atom, [H]	470.6

## OCC=CC1CC1CCl

bond	radicals formed	bond dissociation enthalpy (kJ/mol)
C-O	hydroxyl radical, [OH] + [CH2]C=CC1CC1CCl	331.6
C-H	O[CH]C=CC1CC1CCl + hydrogen atom, [H]	336.6
C-Cl	[CH2]C1CC1C=CCO + chlorine atom, [Cl]	342.4
C-H	OCC=C[C]1CC1CCl + hydrogen atom, [H]	401.1
C-H	OCC=CC1CC1[CH]Cl + hydrogen atom, [H]	401.8
C-C	OCC=CC1[CH]C1 + [CH2]Cl	410.4
C-C	[CH2]O + [CH]=CC1CC1CCl	413.5
O-H	[O]CC=CC1CC1CCl + hydrogen atom, [H]	442.9
C-H	OCC=[C]C1CC1CCl + hydrogen atom, [H]	448.7
C-H	OCC=CC1C[C]1CCl + hydrogen atom, [H]	449.6
C-H	OCC=CC1[CH]C1CCl + hydrogen atom, [H]	454.1
C-H	OC[C]=CC1CC1CCl + hydrogen atom, [H]	456.1
C-C	[CH]=CCO + ClCC1[CH]C1	464.1